# Bonds broken and formed (computed, gas phase, 298.15 K, bond dissociation enthalpies in kJ/mol, from a machine-learned potential, ±2 kJ/mol)

C=CCNC=C[Si](C)(C)C + F -> C=CF + CNC=C[Si](C)(C)C
Broken: C-C in C=CCNC=C[Si](C)(C)C 383, F-H in F 570
Formed: C-F in C=CF 519, C-H in CNC=C[Si](C)(C)C 378
ΔH = 953 - 897 = 56 kJ/mol

C=CCNC=Cc1ccc(C(F)(F)F)cc1 + CCl -> C=CCNC + FC(F)(F)c1ccc(C=CCl)cc1
Broken: N-C in C=CCNC=Cc1ccc(C(F)(F)F)cc1 424, C-Cl in CCl 350
Formed: N-C in C=CCNC 343, C-Cl in FC(F)(F)c1ccc(C=CCl)cc1 394
ΔH = 774 - 737 = 37 kJ/mol

C=CCNC=Cc1ccco1 + S -> C=CC(S)NC=Cc1ccco1 + [H][H]
Broken: C-H in C=CCNC=Cc1ccco1 318, S-H in S 380
Formed: C-S in C=CC(S)NC=Cc1ccco1 213, H-H in [H][H] 435
ΔH = 698 - 648 = 50 kJ/mol